Relaxed molecules, computed positions (Å). Atoms in the order of the SMILES, hydrogens last

19
C7H9BrOS
C 2.780 -2.587 0.203
S 1.009 -2.745 0.482
O 0.733 -2.169 1.817
C 0.517 -1.540 -0.720
C -0.147 -0.450 -0.315
C -0.647 0.558 -1.224
C -1.308 1.678 -0.859
C -1.628 2.066 0.499
C -2.290 3.199 0.755
Br -2.722 3.747 2.496
H 3.267 -3.275 0.889
H 3.009 -2.857 -0.827
H 3.068 -1.560 0.416
H 0.715 -1.781 -1.758
H -0.300 -0.345 0.753
H -0.473 0.391 -2.280
H -1.632 2.355 -1.640
H -1.327 1.433 1.322
H -2.624 3.882 -0.010

Bonds of each atom but hydrogen, with their lengths:
C1: S2 1.800, H11 1.087, H12 1.089, H13 1.088
S2: C1 1.800, O3 1.480, C4 1.772
O3: S2 1.480
C4: S2 1.772, C5 1.339, H14 1.084
C5: C4 1.339, C6 1.446, H15 1.084
C6: C5 1.446, C7 1.351, H16 1.083
C7: C6 1.351, C8 1.448, H17 1.083
C8: C7 1.448, C9 1.337, H18 1.081
C9: C8 1.337, Br10 1.876, H19 1.079
Br10: C9 1.876

Double bonds: S2=O3, C4=C5, C6=C7, C8=C9

SMILES: C[S@@](=O)/C=C/C=C\C=C\Br

---

28
C10H14N2OS
C -1.619 1.105 -0.220
N -1.133 -0.211 0.128
C -0.312 -0.327 1.214
C 0.017 0.640 2.091
S 1.085 0.193 3.423
C -0.120 0.345 4.750
O 1.366 -1.259 3.288
C -0.932 -1.133 -0.976
C 0.095 -0.654 -1.975
C 1.408 -0.389 -1.590
C 2.308 0.070 -2.540
N 1.996 0.278 -3.824
C 0.739 0.022 -4.185
C -0.238 -0.438 -3.307
H -0.815 1.770 -0.555
H -2.351 1.014 -1.021
H -2.106 1.550 0.645
H 0.090 -1.319 1.393
H -0.253 1.682 2.009
H -0.925 -0.358 4.551
H 0.388 0.102 5.682
H -0.490 1.369 4.778
H -1.886 -1.283 -1.484
H -0.626 -2.091 -0.555
H 1.729 -0.534 -0.567
H 3.332 0.282 -2.262
H 0.499 0.194 -5.227
H -1.242 -0.622 -3.662

Bonds of each atom but hydrogen, with their lengths:
C1: N2 1.445, H15 1.096, H16 1.089, H17 1.088
N2: C1 1.445, C3 1.366, C8 1.452
C3: N2 1.366, C4 1.346, H18 1.085
C4: C3 1.346, S5 1.765, H19 1.080
S5: C4 1.765, C6 1.799, O7 1.485
C6: S5 1.799, H20 1.087, H21 1.089, H22 1.089
O7: S5 1.485
C8: N2 1.452, C9 1.511, H23 1.091, H24 1.090
C9: C8 1.511, C10 1.394, C14 1.390
C10: C9 1.394, C11 1.387, H25 1.082
C11: C10 1.387, N12 1.338, H26 1.082
N12: C11 1.338, C13 1.333
C13: N12 1.333, C14 1.392, H27 1.083
C14: C9 1.390, C13 1.392, H28 1.081

Double bonds: C3=C4, S5=O7
Aromatic bonds: C9:C10, C9:C14, C10:C11, C11:N12, N12:C13, C13:C14

SMILES: CN(/C=C/[S@@](C)=O)Cc1ccncc1